**Calculated conformers (isolated molecules, atoms numbered as in the SMILES, hydrogens last, ±0.004 eV)**

CN(/C=C\CF)Cc1ccc(C#N)cc1:

conformer	shape	ΔE (eV)
1	C1-N2-C3-C4 167°; C3-C4-C5-F6 79°; C1-N2-C7-C8 -80°; N2-C7-C8-C9 -15°	0.000
2	C1-N2-C3-C4 0°; C3-C4-C5-F6 -83°; C1-N2-C7-C8 -67°; N2-C7-C8-C9 141°	0.019
3	C1-N2-C3-C4 7°; C3-C4-C5-F6 77°; C1-N2-C7-C8 -70°; N2-C7-C8-C9 -33°	0.037
4	C1-N2-C3-C4 -175°; C3-C4-C5-F6 -89°; C1-N2-C7-C8 -63°; N2-C7-C8-C9 -83°	0.061

C=C(C)/C=N/CF:

conformer	shape	ΔE (eV)
1	C1-C2-C4-N5 180°; C4-N5-C6-F7 0°	0.000
2	C1-C2-C4-N5 -180°; C4-N5-C6-F7 179°	0.158
3	C1-C2-C4-N5 1°; C4-N5-C6-F7 0°	0.162
4	C1-C2-C4-N5 -1°; C4-N5-C6-F7 -178°	0.329

15
C=C(C)/C=N/CF conformer 1, 0.000 eV
C -0.423 -0.846 -2.070
C -0.591 -0.274 -0.871
C -1.908 0.223 -0.368
C 0.581 -0.124 -0.005
N 0.482 0.417 1.144
C 1.641 0.548 1.955
F 2.807 0.048 1.387
H -1.249 -0.982 -2.753
H 0.553 -1.188 -2.390
H -1.856 1.289 -0.150
H -2.170 -0.273 0.566
H -2.692 0.044 -1.100
H 1.531 -0.493 -0.390
H 1.483 0.008 2.887
H 1.811 1.604 2.159

15
C=C(C)/C=N/CF conformer 2, 0.158 eV
C 1.372 0.058 1.832
C 0.931 -0.073 0.574
C 1.808 -0.427 -0.583
C -0.492 0.144 0.309
N -0.973 0.030 -0.865
C -2.379 0.262 -1.010
F -2.722 0.114 -2.332
H 0.695 0.317 2.635
H 2.412 -0.092 2.083
H 1.457 -1.341 -1.061
H 2.837 -0.563 -0.258
H 1.770 0.353 -1.342
H -1.109 0.405 1.176
H -2.646 1.278 -0.717
H -2.960 -0.465 -0.441

15
C=C(C)/C=N/CF conformer 3, 0.162 eV
C 1.062 1.692 0.197
C 0.624 0.650 -0.515
C 0.989 0.423 -1.952
C -0.269 -0.365 0.082
N -0.670 -0.294 1.287
C -1.528 -1.303 1.800
F -1.852 -2.307 0.894
H 1.714 2.432 -0.246
H 0.771 1.811 1.230
H 1.661 1.198 -2.312
H 1.476 -0.544 -2.081
H 0.098 0.420 -2.583
H -0.572 -1.188 -0.565
H -1.042 -1.782 2.648
H -2.463 -0.842 2.116

15
C=C(C)/C=N/CF conformer 4, 0.329 eV
C 1.873 0.517 -0.470
C 0.575 0.803 -0.332
C -0.010 2.151 -0.630
C -0.379 -0.223 0.136
N -0.032 -1.415 0.409
C -1.063 -2.305 0.851
F -0.508 -3.528 1.133
H 2.573 1.267 -0.812
H 2.243 -0.471 -0.241
H 0.758 2.845 -0.961
H -0.771 2.083 -1.410
H -0.494 2.570 0.254
H -1.420 0.110 0.236
H -1.536 -1.944 1.766
H -1.810 -2.460 0.071

OCCNC(=S)NB(O)O:

conformer	shape	ΔE (eV)
1	H11-O1-C2-C3 168°; O1-C2-C3-N4 -65°; C2-C3-N4-C5 -87°; C3-N4-C5-S6 -4°; N4-C5-N7-B8 -1°; hydrogen bond N4-H···O9 1.94 Å	0.000
2	H11-O1-C2-C3 -178°; O1-C2-C3-N4 -52°; C2-C3-N4-C5 -72°; C3-N4-C5-S6 -25°; N4-C5-N7-B8 -40°; hydrogen bond O9-H···O1 1.92 Å	0.005
3	H11-O1-C2-C3 -75°; O1-C2-C3-N4 176°; C2-C3-N4-C5 -83°; C3-N4-C5-S6 -1°; N4-C5-N7-B8 -1°; hydrogen bond N4-H···O9 1.93 Å	0.033

19
OCCNC(=S)NB(O)O conformer 1, 0.000 eV
O 1.224 0.336 -2.525
C 1.518 -0.900 -1.886
C 0.223 -1.416 -1.303
N -0.286 -0.548 -0.263
C 0.083 -0.645 1.015
S 1.103 -1.818 1.621
N -0.442 0.307 1.878
B -1.318 1.416 1.651
O -1.779 1.670 0.389
O -1.715 2.246 2.660
H 2.049 0.772 -2.743
H 2.248 -0.771 -1.085
H 1.904 -1.629 -2.604
H 0.375 -2.407 -0.881
H -0.529 -1.468 -2.088
H -0.838 0.249 -0.537
H -0.104 0.129 2.810
H -2.345 2.443 0.365
H -1.371 2.033 3.526

19
OCCNC(=S)NB(O)O conformer 2, 0.005 eV
O -0.691 -1.831 -0.697
C 0.688 -1.760 -1.079
C 1.460 -1.322 0.148
N 0.875 -0.127 0.713
C 0.962 1.089 0.131
S 2.169 1.523 -0.920
N -0.045 1.952 0.503
B -1.445 1.643 0.693
O -2.006 0.412 0.548
O -2.227 2.706 1.036
H -1.204 -2.138 -1.447
H 0.824 -1.028 -1.876
H 1.043 -2.735 -1.416
H 1.424 -2.097 0.912
H 2.497 -1.126 -0.117
H 0.133 -0.258 1.379
H 0.182 2.913 0.302
H -1.485 -0.277 0.110
H -3.152 2.460 1.078

19
OCCNC(=S)NB(O)O conformer 3, 0.033 eV
O 3.839 0.116 0.388
C 2.477 -0.253 0.499
C 1.568 0.877 0.035
N 0.175 0.483 0.041
C -0.397 -0.190 -0.963
S 0.393 -0.656 -2.353
N -1.740 -0.497 -0.805
B -2.657 -0.234 0.262
O -2.227 0.433 1.376
O -3.963 -0.628 0.217
H 4.076 0.087 -0.541
H 2.254 -1.151 -0.080
H 2.300 -0.468 1.551
H 1.838 1.167 -0.980
H 1.682 1.740 0.689
H -0.396 0.708 0.842
H -2.062 -0.999 -1.617
H -2.930 0.549 2.017
H -4.230 -1.085 -0.579

COC(=O)C/C=C/c1cccc(F)c1:

conformer	shape	ΔE (eV)
1	C1-O2-C3-O4 -1°; O2-C3-C5-C6 161°; C3-C5-C6-C7 -130°; C6-C7-C8-C9 -13°	0.000
2	C1-O2-C3-O4 -1°; O2-C3-C5-C6 -58°; C3-C5-C6-C7 -117°; C6-C7-C8-C9 -170°	0.009
3	C1-O2-C3-O4 0°; O2-C3-C5-C6 48°; C3-C5-C6-C7 119°; C6-C7-C8-C9 15°	0.019

COC(=O)C/C=C\c1cccc(F)c1:

conformer	shape	ΔE (eV)
1	C1-O2-C3-O4 -2°; O2-C3-C5-C6 -76°; C3-C5-C6-C7 -105°; C6-C7-C8-C9 40°	0.000
2	C1-O2-C3-O4 1°; O2-C3-C5-C6 82°; C3-C5-C6-C7 104°; C6-C7-C8-C9 143°	0.008
3	C1-O2-C3-O4 2°; O2-C3-C5-C6 -146°; C3-C5-C6-C7 -104°; C6-C7-C8-C9 -135°	0.025
4	C1-O2-C3-O4 -1°; O2-C3-C5-C6 146°; C3-C5-C6-C7 105°; C6-C7-C8-C9 -47°	0.027

C=CC[C@H](C=C)C[C@@H](F)C=C:

conformer	shape	ΔE (eV)
1	C1-C2-C3-C4 -121°; C2-C3-C4-C5 -172°; C3-C4-C5-C6 122°; C3-C4-C7-C8 -172°; C4-C7-C8-F9 61°	0.000
2	C1-C2-C3-C4 -121°; C2-C3-C4-C5 -170°; C3-C4-C5-C6 -13°; C3-C4-C7-C8 -175°; C4-C7-C8-F9 57°	0.058
3	C1-C2-C3-C4 123°; C2-C3-C4-C5 70°; C3-C4-C5-C6 -122°; C3-C4-C7-C8 -57°; C4-C7-C8-F9 -179°	0.077
4	C1-C2-C3-C4 -119°; C2-C3-C4-C5 -61°; C3-C4-C5-C6 119°; C3-C4-C7-C8 -68°; C4-C7-C8-F9 74°	0.094
5	C1-C2-C3-C4 -119°; C2-C3-C4-C5 -67°; C3-C4-C5-C6 119°; C3-C4-C7-C8 51°; C4-C7-C8-F9 61°	0.098